Bond lengths and angles (computed, isolated molecules, atoms numbered as in the SMILES, hydrogens last)

**CC(C)BC[Si](C)(C)C**

bond: length (Å)
- C1-C2: 1.528
- C2-C3: 1.539
- C2-B4: 1.571
- B4-C5: 1.538
- C5-Si6: 1.894
- Si6-C7: 1.868
- Si6-C8: 1.867
- Si6-C9: 1.868

angle: value (degrees)
- C1-C2-C3: 109.7
- C1-C2-B4: 113.3
- C3-C2-B4: 106.0
- C2-B4-C5: 123.1
- B4-C5-Si6: 108.7
- C5-Si6-C7: 109.8
- C5-Si6-C8: 108.3
- C5-Si6-C9: 110.1
- C7-Si6-C8: 109.3
- C7-Si6-C9: 109.8
- C8-Si6-C9: 109.6

**O/C(=C/[SiH3])CF**

bond: length (Å)
- O1-C2: 1.363
- C2=C3: 1.336
- C3-Si4: 1.857
- C2-C5: 1.496
- C5-F6: 1.379

angle: value (degrees)
- O1-C2-C3: 125.5
- O1-C2-C5: 107.7
- C3-C2-C5: 126.8
- C2-C3-Si4: 128.4
- C2-C5-F6: 110.7